# Conformers (computed, gas phase, atoms numbered as in the SMILES, hydrogens last, from a machine-learned potential, ±0.1 kcal/mol)

## C#CC[C@H]1CC[C@@H](S(C)(=O)=O)C1

conformer: shape, ΔE (kcal/mol)
- 1: C2-C3-C4-C5 -180°; C6-C7-S8-C9 179°, 0.00
- 2: C2-C3-C4-C5 65°; C6-C7-S8-C9 179°, 0.40
- 3: C2-C3-C4-C5 63°; C6-C7-S8-C9 -68°, 0.44
- 4: C2-C3-C4-C5 -59°; C6-C7-S8-C9 177°, 0.49
- 5: C2-C3-C4-C5 -179°; C6-C7-S8-C9 -69°, 0.51

## C#CC[C@H]1CC[C@H](SC)C1

- 1: C2-C3-C4-C5 -57°; C6-C7-S8-C9 70°, 0.00
- 2: C2-C3-C4-C5 -64°; C6-C7-S8-C9 177°, 0.12
- 3: C2-C3-C4-C5 -62°; C6-C7-S8-C9 67°, 0.13
- 4: C2-C3-C4-C5 64°; C6-C7-S8-C9 171°, 0.21
- 5: C2-C3-C4-C5 -180°; C6-C7-S8-C9 179°, 0.54

## C#CC[C@H]1CC[C@@H](c2ccc(C)cc2)C1

- 1: C2-C3-C4-C5 -58°; C6-C7-C8-C9 -121°, 0.00
- 2: C2-C3-C4-C5 -58°; C6-C7-C8-C9 -126°, 0.51
- 3: C2-C3-C4-C5 63°; C6-C7-C8-C9 -130°, 0.57
- 4: C2-C3-C4-C5 179°; C6-C7-C8-C9 -129°, 0.62
- 5: C2-C3-C4-C5 -57°; C6-C7-C8-C9 -173°, 0.82

## C#CC[C@H]1CC[C@H](c2ccccc2)C1

- 1: C2-C3-C4-C5 -59°; C6-C7-C8-C9 112°, 0.00
- 2: C2-C3-C4-C5 62°; C6-C7-C8-C9 -67°, 0.06
- 3: C2-C3-C4-C5 179°; C6-C7-C8-C9 -71°, 0.15
- 4: C2-C3-C4-C5 -60°; C6-C7-C8-C9 164°, 0.31
- 5: C2-C3-C4-C5 -62°; C6-C7-C8-C9 9°, 0.36

## C#CC[C@H]1CC[C@@H](c2ccccc2)C1

- 1: C2-C3-C4-C5 -61°; C6-C7-C8-C9 -118°, 0.00
- 2: C2-C3-C4-C5 -59°; C6-C7-C8-C9 -126°, 0.28
- 3: C2-C3-C4-C5 179°; C6-C7-C8-C9 56°, 0.33
- 4: C2-C3-C4-C5 63°; C6-C7-C8-C9 -123°, 0.34
- 5: C2-C3-C4-C5 63°; C6-C7-C8-C9 -130°, 0.38

## propargylcyclopentane (C#CCC1CCCC1)

- 1: C2-C3-C4-C5 64°, 0.00
- 2: C2-C3-C4-C5 59°, 0.05